# Calculated conformers of C#C[C@@](N)(F)[C@H](N)[C@](C)(COC(F)(F)F)c1cnn[nH]1 (isolated molecules, atoms numbered as in the SMILES, hydrogens last, ±0.4 kJ/mol)

conformer,shape,ΔE (kJ/mol)
1,C2-C3-N4-H22 57°; C2-C3-C6-N7 -174°; C3-C6-N7-H25 65°; C3-C6-C8-C9 62°; C6-C8-C10-O11 -55°,0.0
2,C2-C3-N4-H22 177°; C2-C3-C6-N7 -174°; C3-C6-N7-H25 58°; C3-C6-C8-C9 -177°; C6-C8-C10-O11 168°,8.7
3,C2-C3-N4-H22 173°; C2-C3-C6-N7 -160°; C3-C6-N7-H25 -66°; C3-C6-C8-C9 82°; C6-C8-C10-O11 180°; hydrogen bond N20-H···N7 2.18 Å,11.8
4,C2-C3-N4-H22 46°; C2-C3-C6-N7 -167°; C3-C6-N7-H25 81°; C3-C6-C8-C9 -51°; C6-C8-C10-O11 -176°,15.2
5,C2-C3-N4-H22 -43°; C2-C3-C6-N7 84°; C3-C6-N7-H25 62°; C3-C6-C8-C9 -51°; C6-C8-C10-O11 -67°; hydrogen bond N7-H···O11 2.06 Å; hydrogen bond N20-H···N7 2.12 Å,16.0